# Conformers (calculated, gas phase, atoms numbered as in the SMILES, hydrogens last, from a machine-learned potential, ±0.4 kJ/mol)

## CCO[C@@H](Cc1ncsn1)[C@@H]1C[C@H](NO)CCS1

conformer	shape	relative energy (kJ/mol)
1	C1-C2-O3-C4 177°; C2-O3-C4-C5 81°; O3-C4-C5-C6 -179°; C4-C5-C6-N7 64°; O3-C4-C11-C12 -75°; C4 on C11 equatorial; N14 on C13 equatorial	0.0
2	C1-C2-O3-C4 176°; C2-O3-C4-C5 79°; O3-C4-C5-C6 -174°; C4-C5-C6-N7 62°; O3-C4-C11-C12 66°; C4 on C11 equatorial; N14 on C13 equatorial	1.6
3	C1-C2-O3-C4 84°; C2-O3-C4-C5 85°; O3-C4-C5-C6 58°; C4-C5-C6-N7 78°; O3-C4-C11-C12 -175°; C4 on C11 equatorial; N14 on C13 equatorial	3.4
4	C1-C2-O3-C4 177°; C2-O3-C4-C5 73°; O3-C4-C5-C6 53°; C4-C5-C6-N7 -93°; O3-C4-C11-C12 -178°; C4 on C11 equatorial; N14 on C13 equatorial	3.9
5	C1-C2-O3-C4 164°; C2-O3-C4-C5 78°; O3-C4-C5-C6 -76°; C4-C5-C6-N7 -52°; O3-C4-C11-C12 60°; C4 on C11 equatorial; N14 on C13 equatorial	6.2

## CCO[C@@H](Cc1ncsn1)[C@H]1C[C@@H](NO)CCS1

conformer	shape	relative energy (kJ/mol)
1	C1-C2-O3-C4 175°; C2-O3-C4-C5 69°; O3-C4-C5-C6 44°; C4-C5-C6-N7 71°; O3-C4-C11-C12 53°; C4 on C11 equatorial; N14 on C13 equatorial	0.0
2	C1-C2-O3-C4 -175°; C2-O3-C4-C5 131°; O3-C4-C5-C6 -64°; C4-C5-C6-N7 148°; O3-C4-C11-C12 -51°; C4 on C11 equatorial; N14 on C13 equatorial	4.7
3	C1-C2-O3-C4 -180°; C2-O3-C4-C5 88°; O3-C4-C5-C6 -169°; C4-C5-C6-N7 -87°; O3-C4-C11-C12 -49°; C4 on C11 equatorial; N14 on C13 equatorial	5.1
4	C1-C2-O3-C4 82°; C2-O3-C4-C5 91°; O3-C4-C5-C6 -176°; C4-C5-C6-N7 64°; O3-C4-C11-C12 -53°; C4 on C11 equatorial; N14 on C13 equatorial	6.0
5	C1-C2-O3-C4 -74°; C2-O3-C4-C5 118°; O3-C4-C5-C6 -179°; C4-C5-C6-N7 -97°; O3-C4-C11-C12 -54°; C4 on C11 equatorial; N14 on C13 equatorial	8.7

## CCO[C@@H](Cc1ncsn1)[C@H]1C[C@H](NO)CCS1

conformer	shape	relative energy (kJ/mol)
1	C1-C2-O3-C4 -175°; C2-O3-C4-C5 145°; O3-C4-C5-C6 -179°; C4-C5-C6-N7 -94°; O3-C4-C11-C12 -48°; C4 on C11 equatorial; N14 on C13 axial; hydrogen bond O15-H···N7 1.97 Å	0.0
2	C1-C2-O3-C4 173°; C2-O3-C4-C5 68°; O3-C4-C5-C6 49°; C4-C5-C6-N7 113°; O3-C4-C11-C12 -63°; C4 on C11 axial; N14 on C13 equatorial	19.9
3	C1-C2-O3-C4 171°; C2-O3-C4-C5 -65°; O3-C4-C5-C6 -46°; C4-C5-C6-N7 -67°; O3-C4-C11-C12 51°; C4 on C11 equatorial; N14 on C13 axial	20.0
4	C1-C2-O3-C4 -179°; C2-O3-C4-C5 87°; O3-C4-C5-C6 -178°; C4-C5-C6-N7 67°; O3-C4-C11-C12 36°; C4 on C11 equatorial; N14 on C13 axial	20.4
5	C1-C2-O3-C4 -179°; C2-O3-C4-C5 92°; O3-C4-C5-C6 175°; C4-C5-C6-N7 72°; O3-C4-C11-C12 -59°; C4 on C11 equatorial; N14 on C13 axial	23.5

## CCO[C@@](F)(C[C@@H](Cl)CCOCO)Oc1cc(S)nnn1

conformer	shape	relative energy (kJ/mol)
1	C1-C2-O3-C4 -169°; C2-O3-C4-F5 63°; O3-C4-C6-C7 -53°; C4-C6-C7-Cl8 165°; C6-C7-C9-C10 -40°	0.0
2	C1-C2-O3-C4 -179°; C2-O3-C4-F5 59°; O3-C4-C6-C7 177°; C4-C6-C7-Cl8 -78°; C6-C7-C9-C10 169°	2.0
3	C1-C2-O3-C4 -108°; C2-O3-C4-F5 50°; O3-C4-C6-C7 -70°; C4-C6-C7-Cl8 122°; C6-C7-C9-C10 64°	4.8
4	C1-C2-O3-C4 177°; C2-O3-C4-F5 -4°; O3-C4-C6-C7 51°; C4-C6-C7-Cl8 82°; C6-C7-C9-C10 -58°	4.8
5	C1-C2-O3-C4 113°; C2-O3-C4-F5 58°; O3-C4-C6-C7 -43°; C4-C6-C7-Cl8 172°; C6-C7-C9-C10 179°	5.0